# Calculated bond dissociation enthalpy by substituent (gas phase, 298.15 K, ±2 kJ/mol)

substituent      molecule               product                        bond dissociation enthalpy (kJ/mol)
carboxy          CCc1cscc1C(=O)O        CCc1cs[c]c1C(=O)O + [H]        496.2
dimethylamino    CCc1cscc1N(C)C         CCc1cs[c]c1N(C)C + [H]         490.8
hydroxymethyl    CCc1cscc1CO            CCc1cs[c]c1CO + [H]            491.7
phenyl           CCc1cscc1-c1ccccc1     CCc1cs[c]c1-c1ccccc1 + [H]     492.7
methoxy          CCc1cscc1OC            CCc1cs[c]c1OC + [H]            494.8
trifluoromethyl  CCc1cscc1C(F)(F)F      CCc1cs[c]c1C(F)(F)F + [H]      498.1
methylthio       CCc1cscc1SC            CCc1cs[c]c1SC + [H]            494.6
benzyl           CCc1cscc1Cc1ccccc1     CCc1cs[c]c1Cc1ccccc1 + [H]     491.6
amino            CCc1cscc1N             CCc1cs[c]c1N + [H]             493.1
isopropyl        CCc1cscc1C(C)C         CCc1cs[c]c1C(C)C + [H]         489.3
carbamoyl        CCc1cscc1C(N)=O        CCc1cs[c]c1C(N)=O + [H]        487.6
cyano            CCc1cscc1C#N           CCc1cs[c]c1C#N + [H]           498.4
fluoro           CCc1cscc1F             CCc1cs[c]c1F + [H]             501.9
tert-butyl       CCc1cscc1C(C)(C)C      CCc1cs[c]c1C(C)(C)C + [H]      485.7
mercapto         CCc1cscc1S             CCc1cs[c]c1S + [H]             495.1
methylsulfonyl   CCc1cscc1S(C)(=O)=O    CCc1cs[c]c1S(C)(=O)=O + [H]    501.4
aminomethyl      CCc1cscc1CN            CCc1cs[c]c1CN + [H]            491.1
formyl           CCc1cscc1C=O           CCc1cs[c]c1C=O + [H]           493.8
bromo            CCc1cscc1Br            CCc1cs[c]c1Br + [H]            498.3
nitro            CCc1cscc1[N+](=O)[O-]  CCc1cs[c]c1[N+](=O)[O-] + [H]  502.8
ethynyl          C#Cc1cscc1CC           C#Cc1[c]scc1CC + [H]           496.0
acetoxy          CCc1cscc1OC(C)=O       CCc1cs[c]c1OC(C)=O + [H]       492.6
ethyl            CCc1cscc1CC            CCc1[c]scc1CC + [H]            490.9
methyl           CCc1cscc1C             CCc1cs[c]c1C + [H]             491.5
cyclopropyl      CCc1cscc1C1CC1         CCc1cs[c]c1C1CC1 + [H]         491.4
methoxycarbonyl  CCc1cscc1C(=O)OC       CCc1cs[c]c1C(=O)OC + [H]       495.4
chloro           CCc1cscc1Cl            CCc1cs[c]c1Cl + [H]            499.3
acetyl           CCc1cscc1C(C)=O        CCc1cs[c]c1C(C)=O + [H]        488.6
acetamido        CCc1cscc1NC(C)=O       CCc1cs[c]c1NC(C)=O + [H]       495.2
hydroxy          CCc1cscc1O             CCc1cs[c]c1O + [H]             495.9
H                CCc1ccsc1              CCc1c[c]sc1 + [H]              491.5